Calculated bond dissociation enthalpy by substituent (isolated molecules, 298.15 K, machine-learned potential, ±1.9 kJ/mol)

substituent: molecule | product | bond dissociation enthalpy (kJ/mol)
4-methylphenyl: Cc1ccc(CC(CC=O)N(C)C)cc1 | Cc1ccc([CH]C(CC=O)N(C)C)cc1 + [H] | 365
4-pyridyl: CN(C)C(CC=O)Cc1ccncc1 | CN(C)C([CH]c1ccncc1)CC=O + [H] | 375
acetamido: CC(=O)NCC(CC=O)N(C)C | CC(=O)N[CH]C(CC=O)N(C)C + [H] | 384
cyano: CN(C)C(CC#N)CC=O | CN(C)C([CH]C#N)CC=O + [H] | 388
nitro: CN(C)C(CC=O)C[N+](=O)[O-] | CN(C)C([CH][N+](=O)[O-])CC=O + [H] | 411
H: CC(CC=O)N(C)C | [CH2]C(CC=O)N(C)C + [H] | 427

H: COC[N+](=O)[O-] | CO[CH][N+](=O)[O-] + [H] | 383
hydroxy: O=[N+]([O-])COCO | O=[N+]([O-])[CH]OCO + [H] | 385
vinyl: C=CCOC[N+](=O)[O-] | C=CCO[CH][N+](=O)[O-] + [H] | 391
methyl: CCOC[N+](=O)[O-] | CCO[CH][N+](=O)[O-] + [H] | 392
isopropyl: CC(C)COC[N+](=O)[O-] | CC(C)CO[CH][N+](=O)[O-] + [H] | 393
methylthio: CSCOC[N+](=O)[O-] | CSCO[CH][N+](=O)[O-] + [H] | 395
chloro: O=[N+]([O-])COCCl | O=[N+]([O-])[CH]OCCl + [H] | 404
fluoro: O=[N+]([O-])COCF | O=[N+]([O-])[CH]OCF + [H] | 404

tert-butyl: CCCC#CCC(C)(C)C | CC[CH]C#CCC(C)(C)C + [H] | 370
hydroxy: CCCC#CCO | CC[CH]C#CCO + [H] | 371
H: CC#CCCC | CC#C[CH]CC + [H] | 372
methoxycarbonyl: CCCC#CCC(=O)OC | CC[CH]C#CCC(=O)OC + [H] | 373
methyl: CCC#CCCC | CCC#C[CH]CC + [H] | 373
benzyl: CCCC#CCCc1ccccc1 | CC[CH]C#CCCc1ccccc1 + [H] | 373
nitro: CCCC#CC[N+](=O)[O-] | CC[CH]C#CC[N+](=O)[O-] + [H] | 374
cyano: CCCC#CCC#N | CC[CH]C#CCC#N + [H] | 375